Isomers of C14H19F3N2O (calculated, gas phase, 298.15 K, from a machine-learned potential, ±1.3 kJ/mol):

| isomer | enthalpy above the lowest of these (kJ/mol) |
| --- | --- |
| CCc1n[nH]cc1CC[C@H]1CO[C@H](F)[C@H]2[C@@H](C(F)F)[C@@H]12 | 16.0 |
| CCc1n[nH]cc1CC[C@H]1CO[C@H](F)[C@H]2[C@H](C(F)F)[C@@H]12 | 0.0 |